# Acidities of O=P(O)(O)OCC(O)C1CCC1 (calculated, gas phase, 298.15 K, machine-learned potential, ±2 kJ/mol)

ion formed,atom,deprotonation enthalpy (kJ/mol)
O=P([O-])(O)OCC(O)C1CCC1,O,1351